Reaction energies, computed (gas phase, 298.15 K, ±0.6 to 1.2 kcal/mol)

| reaction | type | heat of reaction (kcal/mol) | ΔG (kcal/mol) |
| --- | --- | --- | --- |
| CC(C)(C)c1nc(C(=O)O)ncc1[N+](=O)[O-] + O → CC(C)(C)c1ccnc(C(=O)O)n1 + O[N+](=O)[O-] | reverse of the nitration of the aromatic ring with nitric acid | 18.6 | 17.2 |
| CC(=O)CC1(Cl)CC1C(C)=O → CC(=O)CC1=CC1C(C)=O + Cl | reverse of the addition of hydrogen chloride to the C=C bond | 37.9 | 25.7 |
| CCc1ncccc1N → C=Cc1ncccc1N + [H][H] | reverse of the hydrogenation of the C=C bond | 29.2 | 20.5 |
| O=C(Nc1cc(Cl)n[nH]1)c1ccc(C(F)F)n1C#Cc1cccnn1 + Cl → O=C(Nc1ccn[nH]1)c1ccc(C(F)F)n1C#Cc1cccnn1 + ClCl | reverse of the chlorination of the aromatic ring | 28.2 | 27.4 |
| Fc1nc(Cl)sc1Cl + Cl → Fc1ncsc1Cl + ClCl | reverse of the chlorination of the aromatic ring | 25.9 | 25.5 |
| CC(=O)NCS + CS(C)(=O)=O → CS(=O)(=O)CC(=O)NCS + C | reverse of the exchange of groups with methane | -2.3 | 0.5 |
| CS(=O)c1ccc(S)c(C(F)(F)F)c1 + O → CSc1ccc(S)c(C(F)(F)F)c1 + OO | reverse of the oxidation of the sulfur atom with hydrogen peroxide | 50.1 | 48.9 |
| COC(=O)c1cccc(NCC(=O)O)c1 + N → COC(=O)c1cccc(NCC(N)=O)c1 + O | reverse of the hydrolysis of the C(=O)-N bond | -2.3 | -2.0 |